## Bond dissociation enthalpies of CCC(O)C(O)P(C)C, calculated (gas phase, 298.15 K, from a machine-learned potential, ±0.5 kcal/mol)

bond: radicals formed | bond dissociation enthalpy (kcal/mol)
C-C: [CH3] + [CH2]C(O)C(O)P(C)C | 90.3
C-C: [CH2]C + CP(C)C(O)[CH]O | 85.1
C-O: CC[CH]C(O)P(C)C + [OH] | 96.9
C-C: CC[CH]O + CP(C)[CH]O | 81.2
C-O: CCC(O)[CH]P(C)C + [OH] | 90.5
C-P: CCC(O)[CH]O + C[P]C | 67.0
C-P: CCC(O)C(O)[P]C + [CH3] | 75.1
C-H: [CH2]CC(O)C(O)P(C)C + [H] | 101.6
C-H: C[CH]C(O)C(O)P(C)C + [H] | 99.9
C-H: CC[C](O)C(O)P(C)C + [H] | 94.1
O-H: CCC([O])C(O)P(C)C + [H] | 106.1
C-H: CCC(O)[C](O)P(C)C + [H] | 91.0
O-H: CCC(O)C([O])P(C)C + [H] | 95.5
C-H: [CH2]P(C)C(O)C(O)CC + [H] | 97.4